**Geometry and vibrations (calculated, isolated molecules, Å, at the energy minimum)**

C#Cc1cccc(/C=C/CC(C)C)c1, C14H16:

30
C14H16
C -0.109 5.651 0.025
C 0.097 4.616 0.612
C 0.344 3.390 1.308
C 1.031 3.401 2.528
C 1.251 2.209 3.200
C 0.795 1.009 2.665
C 0.116 0.976 1.444
C -0.336 -0.316 0.914
C -0.762 -0.557 -0.331
C -1.210 -1.893 -0.827
C -0.367 -2.421 -1.993
C 1.073 -2.670 -1.565
C -0.988 -3.692 -2.557
C -0.110 2.183 0.778
H -0.290 6.561 -0.491
H 1.378 4.340 2.936
H 1.777 2.212 4.143
H 0.969 0.083 3.197
H -0.298 -1.146 1.613
H -0.776 0.250 -1.058
H -1.185 -2.619 -0.008
H -2.251 -1.821 -1.158
H -0.368 -1.658 -2.778
H 1.669 -3.035 -2.400
H 1.540 -1.765 -1.179
H 1.104 -3.426 -0.776
H -2.014 -3.522 -2.884
H -0.418 -4.065 -3.407
H -1.004 -4.476 -1.797
H -0.657 2.201 -0.153

Vibrational wavenumbers, cm⁻¹: 16, 47, 54, 79, 104, 136, 173, 219, 230, 259, 266, 304, 361, 376, 392, 416, 460, 470, 506, 538, 601, 621, 633, 657, 700, 738, 787, 820, 862, 896, 913, 927, 932, 961, 965, 979, 989, 996, 1014, 1063, 1110, 1144, 1160, 1172, 1187, 1202, 1244, 1264, 1297, 1300, 1334, 1345, 1354, 1372, 1387, 1406, 1422, 1461, 1481, 1494, 1500, 1510, 1515, 1516, 1621, 1647, 1707, 2165, 3010, 3014, 3026, 3028, 3058, 3097, 3102, 3111, 3118, 3134, 3141, 3177, 3196, 3199, 3211, 3465
Zero-point energy: 6.935 eV
Entropy at 298.15 K (vibrations below 60 cm^-1 counted as 60): 502.1 J/(mol K)
Rotational constants (GHz): 1.386, 0.268, 0.239

C#Cc1cccc(/C=C/CC=O)c1, C12H10O:

23
C12H10O
C -4.264 -2.798 1.003
C -3.168 -2.297 1.067
C -1.870 -1.700 1.148
C -1.032 -1.975 2.231
C 0.227 -1.390 2.292
C 0.656 -0.531 1.292
C -0.175 -0.232 0.206
C 0.225 0.685 -0.869
C 1.241 1.552 -0.821
C 1.595 2.461 -1.949
C 3.057 2.428 -2.317
O 3.896 1.798 -1.724
C -1.431 -0.834 0.143
H -5.227 -3.241 0.951
H -1.370 -2.645 3.008
H 0.881 -1.614 3.123
H 1.648 -0.104 1.345
H -0.387 0.647 -1.765
H 1.861 1.623 0.063
H 1.013 2.236 -2.846
H 1.372 3.506 -1.703
H 3.334 3.051 -3.187
H -2.085 -0.625 -0.693

Vibrational wavenumbers, cm⁻¹: 18, 56, 74, 101, 135, 143, 172, 227, 290, 324, 362, 391, 464, 470, 534, 590, 623, 633, 660, 691, 708, 716, 756, 804, 849, 910, 917, 929, 936, 988, 999, 1014, 1032, 1111, 1124, 1180, 1191, 1217, 1264, 1300, 1312, 1338, 1348, 1371, 1417, 1443, 1459, 1523, 1625, 1646, 1713, 1784, 2166, 2928, 3004, 3066, 3138, 3178, 3186, 3188, 3201, 3212, 3463
Zero-point energy: 4.873 eV
Entropy at 298.15 K (vibrations below 60 cm^-1 counted as 60): 464.0 J/(mol K)
Rotational constants (GHz): 2.315, 0.308, 0.277

C#Cc1cccc(/C=C/CCO)c1, C12H12O:

25
C12H12O
C 2.713 1.963 3.636
C 2.213 1.929 2.539
C 1.617 1.897 1.237
C 1.603 3.051 0.444
C 1.035 3.007 -0.820
C 0.478 1.825 -1.296
C 0.472 0.667 -0.515
C -0.144 -0.552 -1.055
C -0.452 -1.659 -0.368
C -1.127 -2.851 -0.968
C -2.579 -2.944 -0.509
O -3.347 -1.845 -0.959
C 1.057 0.716 0.753
H 3.153 1.993 4.602
H 2.041 3.962 0.824
H 1.026 3.894 -1.437
H 0.037 1.798 -2.284
H -0.371 -0.529 -2.117
H -0.262 -1.700 0.700
H -0.608 -3.765 -0.671
H -1.105 -2.788 -2.057
H -3.048 -3.832 -0.928
H -2.618 -3.024 0.582
H -2.880 -1.044 -0.708
H 1.095 -0.168 1.374

Vibrational wavenumbers, cm⁻¹: 20, 55, 75, 94, 137, 151, 184, 252, 314, 331, 361, 375, 413, 451, 470, 513, 538, 606, 619, 629, 661, 700, 738, 797, 837, 879, 914, 921, 931, 952, 993, 999, 1012, 1026, 1094, 1108, 1132, 1172, 1187, 1206, 1224, 1262, 1298, 1322, 1343, 1348, 1372, 1382, 1429, 1461, 1480, 1515, 1520, 1622, 1648, 1704, 2165, 3005, 3036, 3093, 3108, 3137, 3144, 3178, 3197, 3199, 3212, 3462, 3805
Zero-point energy: 5.549 eV
Entropy at 298.15 K (vibrations below 60 cm^-1 counted as 60): 468.4 J/(mol K)
Rotational constants (GHz): 1.493, 0.353, 0.307

C#Cc1cccc(/C=C/CCl)c1, C11H9Cl:

21
C11H9Cl
C -1.014 -3.632 -2.886
C -0.615 -2.942 -1.979
C -0.143 -2.120 -0.907
C 0.622 -2.670 0.123
C 1.068 -1.856 1.159
C 0.764 -0.503 1.174
C 0.006 0.067 0.145
C -0.332 1.494 0.107
C 0.234 2.459 0.839
C -0.163 3.885 0.719
Cl -0.854 4.483 2.268
C -0.449 -0.756 -0.884
H -1.363 -4.238 -3.684
H 0.856 -3.724 0.109
H 1.650 -2.284 1.963
H 1.102 0.109 1.999
H -1.105 1.773 -0.602
H 1.019 2.236 1.551
H -0.925 4.026 -0.041
H 0.685 4.531 0.511
H -1.043 -0.338 -1.685

Vibrational wavenumbers, cm⁻¹: 20, 61, 91, 114, 140, 165, 258, 294, 336, 363, 428, 468, 473, 535, 599, 628, 632, 662, 697, 720, 760, 806, 847, 903, 919, 929, 960, 988, 999, 1015, 1106, 1112, 1181, 1185, 1191, 1263, 1282, 1307, 1329, 1347, 1351, 1451, 1493, 1523, 1625, 1645, 1706, 2166, 3090, 3143, 3151, 3176, 3187, 3188, 3201, 3213, 3462
Zero-point energy: 4.394 eV
Entropy at 298.15 K (vibrations below 60 cm^-1 counted as 60): 446.8 J/(mol K)
Rotational constants (GHz): 2.349, 0.284, 0.260

C#Cc1cccc(/C=C\CCl)c1, C11H9Cl:

21
C11H9Cl
C -3.334 3.238 -0.149
C -2.424 2.487 0.103
C -1.344 1.597 0.403
C -0.993 1.335 1.731
C 0.065 0.481 2.009
C 0.770 -0.129 0.977
C 0.419 0.107 -0.356
C 1.141 -0.509 -1.481
C 1.584 -1.771 -1.564
C 1.362 -2.834 -0.549
Cl 2.857 -3.139 0.410
C -0.629 0.988 -0.629
H -4.134 3.900 -0.370
H -1.543 1.812 2.529
H 0.350 0.294 3.034
H 1.614 -0.767 1.204
H 1.307 0.135 -2.337
H 2.125 -2.068 -2.453
H 1.124 -3.783 -1.020
H 0.586 -2.574 0.162
H -0.901 1.199 -1.655

Vibrational wavenumbers, cm⁻¹: 31, 61, 108, 131, 143, 184, 258, 320, 363, 419, 455, 469, 498, 529, 593, 627, 661, 665, 697, 716, 757, 797, 823, 904, 923, 940, 952, 996, 1006, 1014, 1050, 1116, 1168, 1190, 1193, 1255, 1271, 1290, 1318, 1345, 1423, 1458, 1501, 1519, 1622, 1644, 1694, 2166, 3101, 3152, 3164, 3183, 3187, 3188, 3199, 3211, 3462
Zero-point energy: 4.408 eV
Entropy at 298.15 K (vibrations below 60 cm^-1 counted as 60): 438.8 J/(mol K)
Rotational constants (GHz): 2.276, 0.361, 0.322

C#Cc1cccc(/C=C/CS)c1, C11H10S:

22
C11H10S
C 4.179 0.330 -2.597
C 3.370 0.264 -1.704
C 2.413 0.184 -0.643
C 2.828 0.242 0.689
C 1.885 0.167 1.707
C 0.536 0.029 1.412
C 0.102 -0.042 0.083
C -1.310 -0.204 -0.283
C -2.307 -0.537 0.545
C -3.721 -0.664 0.098
S -4.809 0.548 0.917
C 1.053 0.046 -0.933
H 4.890 0.390 -3.382
H 3.879 0.353 0.915
H 2.205 0.223 2.738
H -0.182 -0.009 2.219
H -1.541 -0.053 -1.333
H -2.122 -0.709 1.598
H -4.141 -1.628 0.385
H -3.806 -0.565 -0.981
H -4.137 1.632 0.516
H 0.738 0.001 -1.967

Vibrational wavenumbers, cm⁻¹: 19, 61, 92, 113, 140, 164, 239, 268, 295, 338, 364, 425, 468, 473, 536, 600, 626, 630, 661, 696, 711, 748, 801, 809, 847, 917, 927, 931, 986, 998, 1010, 1016, 1096, 1112, 1181, 1191, 1193, 1263, 1271, 1306, 1327, 1347, 1350, 1449, 1479, 1523, 1625, 1644, 1702, 2166, 2705, 3060, 3118, 3139, 3168, 3185, 3187, 3200, 3212, 3463
Zero-point energy: 4.623 eV
Entropy at 298.15 K (vibrations below 60 cm^-1 counted as 60): 454.7 J/(mol K)
Rotational constants (GHz): 2.320, 0.289, 0.265